Fish of single atoms of Be, Be15, computed:

Start (Å):
Be (3.92, 0.09, -0.01); Be (2.71, 0.67, -0.08); Be (1.35, 1.21, -0.01); Be (0.23, 1.85, 0.02); Be (-0.81, 1.29, 0.11); Be (-1.81, 0.37, -0.08); Be (-2.97, -0.76, 0.06); Be (-3.95, -1.40, 0.06); Be (-3.93, -0.00, -0.02); Be (-3.94, 1.36, 0.02); Be (-2.97, 0.63, -0.03); Be (-0.89, -1.09, 0.01); Be (0.18, -1.85, 0.01); Be (1.58, -1.24, -0.06); Be (2.80, -0.51, 0.03)

Relaxed: Be15
Energy released: 7982 kJ/mol, ±2%

Fish of single atoms of H and N, H11N3:

Start (Å):
H 1.94 0.54 0.12
N 0.98 0.87 -0.02
H 0.12 1.32 0.00
N -0.69 0.87 0.09
H -1.28 0.21 -0.11
H -2.10 -0.54 -0.05
H -2.74 -0.95 -0.01
H -2.76 0.01 -0.11
N -2.77 0.93 -0.01
H -2.09 0.36 -0.06
H -0.63 -0.72 0.01
H 0.23 -1.37 0.17
H 0.97 -0.82 0.08
H 1.88 -0.39 -0.00

Relaxed: H3N2, H2N and 3 H2 (hydrogen)
Energy released: 634 kcal/mol, ±2%

Relaxed positions (Å):
H (1.09, 1.43, -0.04); N (0.13, 1.33, -0.35); H (-0.49, 2.11, -0.19); N (-0.47, 0.13, -0.25); H (0.27, -0.56, -0.23); H (-2.71, -1.44, -0.11); H (-3.31, -1.87, -0.01); H (-3.72, 2.27, -0.04); N (-2.70, 2.17, -0.06); H (-2.54, 1.16, -0.14); H (-0.33, -2.73, 0.76); H (0.30, -3.13, 0.70); H (2.71, -0.33, 0.40); H (2.81, -0.21, -0.33)

Heated to 2200 K, 1.5 ps at each temperature: H3N, H2N2 and 3 H2 (hydrogen)